Reaction enthalpies from bond strengths, computed (gas phase, 298.15 K, bond dissociation enthalpies in kJ/mol, ±2 kJ/mol)

CSCC(O)CC(=O)O + hydrogen sulfide, S → O=C(O)CS + CSCCO
Broken: C-C in CSCC(O)CC(=O)O 345, S-H in hydrogen sulfide, S 380
Formed: C-S in O=C(O)CS 287, C-H in CSCCO 391
ΔH = 725 - 678 = 47 kJ/mol